## Proton affinities, calculated (gas phase, 298.15 K, ±2 kJ/mol)

### COC1CC(N)CCC1=O

ion formed: atom; proton affinity (kJ/mol)
- COC1CC([NH3+])CCC1=O: N; 924
- COC1CC(N)CCC1=[OH+]: O; 867

### CS(=O)C(CC#N)CC=O

- CS(=[OH+])C(CC#N)CC=O: O; 890
- CS(=O)C(CC#[NH+])CC=O: N; 805

### COC(=O)CC(O)(OC)c1ccc(C#N)cc1

- COC(=[OH+])CC(O)(OC)c1ccc(C#N)cc1: O; 854
- COC(=O)CC(O)([OH+]C)c1ccc(C#N)cc1: O; 843
- COC(=O)CC(O)(OC)c1ccc(C#[NH+])cc1: N; 824
- COC(O)(CC(=O)[OH+]C)c1ccc(C#N)cc1: O; 779

### O=S(=O)(Nc1cc2ncccc2nn1)C1CCCC1F

- O=S(=O)(Nc1cc2ncccc2n[nH+]1)C1CCCC1F: N; 943
- O=S(=O)(Nc1cc2[nH+]cccc2nn1)C1CCCC1F: N; 917
- O=S(=O)(Nc1cc2ncccc2[nH+]n1)C1CCCC1F: N; 917

### CN(C)CC1(C(=O)O)CC1C=O

- C[NH+](C)CC1(C(=O)O)CC1C=O: N; 973

### COC(NC(=O)c1ccccc1)C(C)(C)C

- COC(NC(=[OH+])c1ccccc1)C(C)(C)C: O; 917